Distorted molecules: calculated positions (bohr) and forces (hartree/bohr, ±0.00018); atoms in the order of the SMILES, hydrogens last

# CC(=O)[C@@H](Cl)CCc1ccc(N)cc1

Energy above the relaxed shape: 0.1038 hartree

Positions:
C1 -2.498 -3.319 -4.473
C2 -1.012 -4.364 -2.291
O3 0.814 -5.711 -2.559
C4 -1.903 -3.589 0.342
Cl5 -4.655 -5.481 0.980
C6 0.047 -3.960 2.401
C7 2.421 -2.344 1.981
C8 1.818 0.377 1.413
C9 1.866 1.713 -0.574
C10 1.420 3.827 -1.589
C11 0.436 5.406 0.276
N12 -0.361 7.857 -0.309
C13 0.154 4.448 2.720
C14 0.839 1.978 3.267
H15 -2.150 -1.288 -4.585
H16 -4.514 -3.588 -4.166
H17 -1.907 -4.221 -6.218
H18 -2.579 -1.648 0.289
H19 0.566 -5.951 2.481
H20 -0.839 -3.464 4.193
H21 3.588 -2.475 3.676
H22 3.510 -3.141 0.428
H23 2.872 0.162 -2.489
H24 1.655 4.537 -3.494
H25 -0.346 9.049 1.173
H26 0.524 8.622 -1.808
H27 -0.607 5.649 4.191
H28 0.602 1.280 5.178

Forces:
C1 -0.0003 -0.0001 0.0003
C2 0.0014 0.0002 -0.0012
O3 -0.0009 -0.0004 0.0006
C4 -0.0001 -0.0003 -0.0007
Cl5 0.0001 0.0001 0.0004
C6 -0.0007 0.0008 -0.0005
C7 0.0017 0.0016 -0.0098
C8 -0.0237 -0.0262 0.1305
C9 0.1082 -0.1735 -0.2035
C10 -0.0433 0.1331 -0.0042
C11 -0.0106 0.0323 -0.0024
N12 0.0005 -0.0007 0.0046
C13 -0.0013 0.0013 0.0042
C14 -0.0073 -0.0022 0.0325
H15 0.0004 -0.0002 0.0000
H16 -0.0001 -0.0001 -0.0001
H17 0.0000 0.0002 0.0002
H18 -0.0001 0.0002 0.0002
H19 0.0005 0.0007 0.0000
H20 -0.0001 0.0000 0.0004
H21 -0.0004 0.0021 -0.0004
H22 0.0001 0.0009 -0.0012
H23 -0.0251 0.0378 0.0469
H24 0.0033 -0.0109 0.0014
H25 -0.0009 0.0010 -0.0003
H26 0.0000 0.0001 -0.0003
H27 0.0003 -0.0004 -0.0005
H28 -0.0014 0.0026 0.0031

# CN(C)/C=C\C=C/c1ccc(C#N)cc1

Energy above the relaxed shape: 0.0523 hartree

Positions:
C1 7.817 2.839 -3.712
N2 5.195 2.822 -2.796
C3 4.438 5.250 -1.647
C4 4.009 0.710 -2.245
C5 2.029 0.191 -0.582
C6 0.791 1.781 1.298
C7 -1.344 1.254 2.554
C8 -3.150 -0.818 2.191
C9 -4.591 -1.975 4.217
C10 -6.066 -3.874 3.884
C11 -6.597 -4.852 1.524
C12 -8.324 -6.988 1.251
N13 -9.695 -8.596 0.989
C14 -5.330 -3.911 -0.528
C15 -3.542 -1.902 -0.251
H16 8.122 4.427 -4.967
H17 7.906 0.938 -4.730
H18 9.003 2.758 -2.164
H19 2.504 5.612 -1.632
H20 5.246 5.510 0.348
H21 5.376 6.734 -2.675
H22 4.737 -0.914 -3.238
H23 1.248 -1.690 -0.694
H24 1.692 3.473 1.829
H25 -1.879 2.494 3.967
H26 -4.096 -1.166 6.002
H27 -7.089 -4.768 5.582
H28 -5.579 -4.499 -2.257
H29 -2.663 -1.052 -1.870

Forces:
C1 -0.0517 -0.0497 -0.0362
N2 0.0088 0.0721 0.0000
C3 0.0564 -0.0098 0.0242
C4 -0.0360 -0.0429 0.0333
C5 0.0097 0.0113 -0.0102
C6 0.0080 -0.0180 -0.0223
C7 -0.0148 -0.0255 -0.0097
C8 -0.0092 -0.0333 -0.0293
C9 0.0938 0.0996 -0.0078
C10 -0.0853 -0.0834 0.0435
C11 -0.0091 -0.0277 -0.0137
C12 0.0578 0.0737 0.0085
N13 -0.0487 -0.0588 -0.0084
C14 0.0400 0.0597 0.0687
C15 -0.0224 -0.0028 0.0355
H16 0.0029 -0.0008 0.0001
H17 0.0111 0.0293 0.0066
H18 0.0336 0.0043 0.0300
H19 -0.0334 -0.0024 -0.0012
H20 -0.0139 -0.0093 -0.0215
H21 0.0009 0.0053 -0.0098
H22 0.0005 -0.0032 -0.0038
H23 0.0047 -0.0029 -0.0036
H24 0.0101 0.0169 0.0062
H25 -0.0076 0.0254 0.0290
H26 -0.0073 -0.0023 0.0142
H27 0.0179 0.0157 -0.0286
H28 -0.0192 -0.0381 -0.0890
H29 0.0023 -0.0025 -0.0046

# C/N=C(/CCC(=O)O)c1ccc(OC)cc1

Energy above the relaxed shape: 0.0702 hartree

Positions:
C1 0.723 3.652 -3.782
N2 0.679 0.929 -4.399
C3 0.384 -0.514 -2.308
C4 0.471 -3.480 -2.701
C5 0.287 -4.219 -5.399
C6 2.811 -4.369 -6.867
O7 3.831 -6.150 -7.582
O8 3.629 -1.895 -7.248
C9 -0.001 0.297 0.276
C10 -2.022 -0.354 1.654
C11 -2.416 0.318 4.266
C12 -0.571 1.788 5.432
O13 -0.645 2.720 7.725
C14 -2.967 2.017 9.262
C15 1.603 2.455 3.950
C16 1.885 1.639 1.601
H17 -0.135 4.234 -2.213
H18 2.528 4.264 -4.186
H19 -0.281 4.378 -5.513
H20 2.183 -4.200 -1.781
H21 -1.168 -4.190 -1.628
H22 -1.138 -3.373 -6.391
H23 -0.266 -6.190 -5.405
H24 2.591 -0.750 -6.370
H25 -3.617 -1.516 0.848
H26 -4.263 -0.067 5.218
H27 -3.106 -0.011 9.420
H28 -4.608 2.778 8.375
H29 -2.751 2.914 10.993
H30 2.902 3.679 5.012
H31 3.479 2.244 0.549

Forces:
C1 -0.0209 -0.0352 -0.1238
N2 -0.0051 -0.0278 0.0998
C3 0.0103 -0.0148 -0.0785
C4 -0.0090 0.0477 0.0204
C5 0.0388 -0.0734 0.0046
C6 -0.0554 0.1206 0.0334
O7 0.0388 -0.0610 -0.0255
O8 0.0418 -0.0574 -0.0287
C9 0.0272 0.0114 0.0127
C10 -0.0706 -0.0297 0.0333
C11 -0.0060 0.0053 -0.0105
C12 0.0015 -0.0128 -0.0463
O13 -0.0363 -0.0015 0.0531
C14 0.0342 -0.0004 -0.0447
C15 -0.0145 0.0137 0.0714
C16 0.0037 0.0033 -0.0439
H17 -0.0279 0.0206 0.0664
H18 0.0438 0.0173 0.0077
H19 0.0010 0.0058 0.0212
H20 -0.0036 0.0013 -0.0010
H21 0.0071 -0.0013 -0.0036
H22 -0.0302 0.0348 -0.0260
H23 -0.0040 -0.0087 0.0022
H24 -0.0267 0.0213 0.0153
H25 0.0207 0.0150 0.0040
H26 0.0224 -0.0012 -0.0135
H27 0.0024 -0.0045 0.0011
H28 -0.0109 0.0042 -0.0109
H29 0.0103 0.0126 0.0308
H30 0.0012 -0.0078 -0.0136
H31 0.0159 0.0028 -0.0068

# CC(=O)[C@@H]1C(=O)NC(=O)[C@@H]1CF

Energy above the relaxed shape: 0.0158 hartree

Positions:
C1 0.379 5.068 0.015
C2 0.061 2.414 -0.940
O3 -0.529 1.702 -3.026
C4 0.650 0.344 1.045
C5 3.263 -0.629 0.308
O6 5.365 0.492 0.574
N7 2.999 -3.009 -0.847
C8 0.475 -3.795 -0.803
O9 -0.247 -5.709 -1.823
C10 -1.016 -2.011 0.892
C11 -3.791 -1.647 0.009
F12 -4.808 0.107 1.589
H13 2.300 5.225 0.761
H14 -0.972 5.493 1.438
H15 0.105 6.289 -1.551
H16 0.805 1.186 2.949
H17 4.338 -3.916 -1.699
H18 -1.050 -2.875 2.802
H19 -3.753 -0.991 -1.871
H20 -4.754 -3.410 0.105

Forces:
C1 0.0138 -0.0159 -0.0184
C2 -0.0016 -0.0186 0.0174
O3 0.0003 0.0137 -0.0028
C4 0.0122 0.0073 0.0082
C5 0.0765 0.0147 -0.0030
O6 -0.0732 -0.0342 -0.0074
N7 -0.0492 0.0523 0.0363
C8 0.0076 -0.0215 -0.0036
O9 -0.0037 0.0101 0.0038
C10 -0.0095 -0.0057 0.0001
C11 0.0452 -0.0078 0.0131
F12 -0.0132 0.0100 0.0069
H13 -0.0031 0.0017 0.0009
H14 -0.0108 0.0003 0.0153
H15 0.0001 0.0156 -0.0123
H16 -0.0034 -0.0051 -0.0099
H17 0.0292 -0.0183 -0.0180
H18 0.0001 0.0022 -0.0104
H19 -0.0061 0.0111 -0.0209
H20 -0.0112 -0.0119 0.0047